# Tautomeric equilibria (calculated, gas phase, 298.15 K, ±1.9 kJ/mol)

tautomer A: tautomer B, ΔH (A to B) (kJ/mol), ΔG (A to B) (kJ/mol)
N#CCCCCC(N)=O: N#CCCCCC(=N)O, 54.5, 53.4
N#CCCCCC(N)=O: N#CCCCC=C(N)O, 93.4, 92.2
OCc1nnc(O)s1: O=c1[nH]nc(CO)s1, -48.5, -50.2
CSCC(=O)OCC(C)=O: C=C(O)COC(O)=CSC, 139.9, 141.6
CSCC(=O)OCC(C)=O: CSC=C(O)OC=C(C)O, 141.0, 140.3
CSCC(=O)OCC(C)=O: CSCC(=O)OC=C(C)O, 37.5, 37.3
CSCC(=O)OCC(C)=O: CSC=C(O)OCC(C)=O, 104.2, 105.0
C=CCc1nccc(Br)n1: C=CC=C1N=C(Br)C=CN1, 64.2, 63.6
C=CCc1nccc(Br)n1: C=CC=C1N=CC=C(Br)N1, 78.5, 77.8
NC(=O)CNC(=O)OCc1ccccc1: NC(O)=CNC(=O)OCc1ccccc1, 88.6, 89.4
NC(=O)CNC(=O)OCc1ccccc1: N=C(O)CN=C(O)OCc1ccccc1, 126.4, 126.0
NC(=O)CNC(=O)OCc1ccccc1: NC(=O)CN=C(O)OCc1ccccc1, 72.9, 71.9
NC(=O)CNC(=O)OCc1ccccc1: NC(O)=CN=C(O)OCc1ccccc1, 164.9, 164.2
FC(F)(F)c1ccccc1S: FC(F)(F)C1=CC=CCC1=S, 112.5, 113.1
C1N=NNC1C1CO1: C1NN=NC1C1CO1, 7.5, 5.9
N#CCOC(=O)CS: N#CCOC(O)=CS, 85.1, 87.4
N#CCOC(=O)CS: N#CCOC(O)C=S, 104.2, 106.8